Computed bond dissociation enthalpy by substituent (gas phase, 298.15 K, ±0.02 eV)

| substituent | molecule | product | bond dissociation enthalpy (eV) |
| --- | --- | --- | --- |
| acetamido | CC(=O)NCC(=O)CF | CC(=O)NC[C]=O + [CH2]F | 3.689 |
| hydroxy | O=C(CO)CF | O=[C]CO + [CH2]F | 3.701 |
| tert-butyl | CC(C)(C)CC(=O)CF | CC(C)(C)C[C]=O + [CH2]F | 3.562 |
| vinyl | C=CCC(=O)CF | C=CC[C]=O + [CH2]F | 3.605 |
| mercapto | O=C(CF)CS | O=[C]CS + [CH2]F | 3.607 |
| methoxy | COCC(=O)CF | COC[C]=O + [CH2]F | 3.553 |
| ethynyl | C#CCC(=O)CF | C#CC[C]=O + [CH2]F | 3.611 |
| carboxy | O=C(O)CC(=O)CF | O=[C]CC(=O)O + [CH2]F | 3.675 |
| methoxycarbonyl | COC(=O)CC(=O)CF | COC(=O)C[C]=O + [CH2]F | 3.668 |
| ethyl | CCCC(=O)CF | CCC[C]=O + [CH2]F | 3.611 |
| amino | NCC(=O)CF | NC[C]=O + [CH2]F | 3.586 |
| acetoxy | CC(=O)OCC(=O)CF | CC(=O)OC[C]=O + [CH2]F | 3.633 |
| methyl | CCC(=O)CF | CC[C]=O + [CH2]F | 3.617 |
| acetyl | CC(=O)CC(=O)CF | CC(=O)C[C]=O + [CH2]F | 3.653 |
| formyl | O=CCC(=O)CF | O=[C]CC=O + [CH2]F | 3.649 |
| nitro | O=C(CF)C[N+](=O)[O-] | O=[C]C[N+](=O)[O-] + [CH2]F | 3.641 |
| phenyl | O=C(CF)Cc1ccccc1 | O=[C]Cc1ccccc1 + [CH2]F | 3.625 |
| benzyl | O=C(CF)CCc1ccccc1 | O=[C]CCc1ccccc1 + [CH2]F | 3.608 |
| cyclopropyl | O=C(CF)CC1CC1 | O=[C]CC1CC1 + [CH2]F | 3.605 |
| carbamoyl | NC(=O)CC(=O)CF | NC(=O)C[C]=O + [CH2]F | 3.633 |
| fluoromethyl | O=C(CF)CCF | O=[C]CCF + [CH2]F | 3.635 |
| methylthio | CSCC(=O)CF | CSC[C]=O + [CH2]F | 3.630 |
| dimethylamino | CN(C)CC(=O)CF | CN(C)C[C]=O + [CH2]F | 3.490 |
| methylsulfonyl | CS(=O)(=O)CC(=O)CF | CS(=O)(=O)C[C]=O + [CH2]F | 3.699 |
| chloro | O=C(CF)CCl | O=[C]CCl + [CH2]F | 3.551 |
| hydroxymethyl | O=C(CF)CCO | O=[C]CCO + [CH2]F | 3.648 |
| bromo | O=C(CF)CBr | O=[C]CBr + [CH2]F | 3.546 |
| fluoro | O=C(CF)CF | O=[C]CF + [CH2]F | 3.582 |
| H | CC(=O)CF | C[C]=O + [CH2]F | 3.609 |
| aminomethyl | NCCC(=O)CF | NCC[C]=O + [CH2]F | 3.598 |
| trifluoromethyl | O=C(CF)CC(F)(F)F | O=[C]CC(F)(F)F + [CH2]F | 3.608 |
| isopropyl | CC(C)CC(=O)CF | CC(C)C[C]=O + [CH2]F | 3.605 |
| cyano | N#CCC(=O)CF | N#CC[C]=O + [CH2]F | 3.655 |

| substituent | molecule | product | bond dissociation enthalpy (eV) |
| --- | --- | --- | --- |
| aminomethyl | NCCCCCCCc1ccccc1 | [CH2]CCCN + [CH2]CCc1ccccc1 | 3.873 |
| mercapto | SCCCCCCc1ccccc1 | [CH2]CCS + [CH2]CCc1ccccc1 | 3.859 |
| isopropyl | CC(C)CCCCCCc1ccccc1 | [CH2]CCC(C)C + [CH2]CCc1ccccc1 | 3.872 |
| fluoro | FCCCCCCc1ccccc1 | [CH2]CCF + [CH2]CCc1ccccc1 | 3.874 |
| phenyl | c1ccc(CCCCCCc2ccccc2)cc1 | [CH2]CCc1ccccc1 + [CH2]CCc1ccccc1 | 3.927 |
| vinyl | C=CCCCCCCc1ccccc1 | [CH2]CCC=C + [CH2]CCc1ccccc1 | 3.865 |
| tert-butyl | CC(C)(C)CCCCCCc1ccccc1 | [CH2]CCC(C)(C)C + [CH2]CCc1ccccc1 | 3.863 |
| acetamido | CC(=O)NCCCCCCc1ccccc1 | [CH2]CCNC(C)=O + [CH2]CCc1ccccc1 | 3.897 |
| methylsulfonyl | CS(=O)(=O)CCCCCCc1ccccc1 | [CH2]CCS(C)(=O)=O + [CH2]CCc1ccccc1 | 3.927 |
| acetyl | CC(=O)CCCCCCc1ccccc1 | [CH2]CCC(C)=O + [CH2]CCc1ccccc1 | 3.890 |
| dimethylamino | CN(C)CCCCCCc1ccccc1 | [CH2]CCN(C)C + [CH2]CCc1ccccc1 | 3.857 |
| amino | NCCCCCCc1ccccc1 | [CH2]CCN + [CH2]CCc1ccccc1 | 3.842 |
| carboxy | O=C(O)CCCCCCc1ccccc1 | [CH2]CCC(=O)O + [CH2]CCc1ccccc1 | 3.882 |
| methoxy | COCCCCCCc1ccccc1 | [CH2]CCOC + [CH2]CCc1ccccc1 | 3.837 |
| methoxycarbonyl | COC(=O)CCCCCCc1ccccc1 | [CH2]CCC(=O)OC + [CH2]CCc1ccccc1 | 3.872 |
| bromo | BrCCCCCCc1ccccc1 | [CH2]CCBr + [CH2]CCc1ccccc1 | 3.893 |
| ethyl | CCCCCCCCc1ccccc1 | [CH2]CCCC + [CH2]CCc1ccccc1 | 3.841 |
| cyano | N#CCCCCCCc1ccccc1 | [CH2]CCC#N + [CH2]CCc1ccccc1 | 3.901 |
| acetoxy | CC(=O)OCCCCCCc1ccccc1 | [CH2]CCOC(C)=O + [CH2]CCc1ccccc1 | 3.868 |
| trifluoromethyl | FC(F)(F)CCCCCCc1ccccc1 | [CH2]CCC(F)(F)F + [CH2]CCc1ccccc1 | 3.879 |
| ethynyl | C#CCCCCCCc1ccccc1 | C#CCC[CH2] + [CH2]CCc1ccccc1 | 3.888 |
| cyclopropyl | c1ccc(CCCCCCC2CC2)cc1 | [CH2]CCc1ccccc1 + [CH2]CCC1CC1 | 3.856 |
| formyl | O=CCCCCCCc1ccccc1 | [CH2]CCC=O + [CH2]CCc1ccccc1 | 3.867 |
| methyl | CCCCCCCc1ccccc1 | [CH2]CCC + [CH2]CCc1ccccc1 | 3.855 |
| methylthio | CSCCCCCCc1ccccc1 | [CH2]CCSC + [CH2]CCc1ccccc1 | 3.880 |
| hydroxy | OCCCCCCc1ccccc1 | [CH2]CCO + [CH2]CCc1ccccc1 | 3.866 |
| nitro | O=[N+]([O-])CCCCCCc1ccccc1 | [CH2]CC[N+](=O)[O-] + [CH2]CCc1ccccc1 | 3.907 |
| carbamoyl | NC(=O)CCCCCCc1ccccc1 | [CH2]CCC(N)=O + [CH2]CCc1ccccc1 | 3.931 |
| hydroxymethyl | OCCCCCCCc1ccccc1 | [CH2]CCCO + [CH2]CCc1ccccc1 | 3.856 |
| chloro | ClCCCCCCc1ccccc1 | [CH2]CCCl + [CH2]CCc1ccccc1 | 3.871 |